## Calculated bonds broken and formed (isolated molecules, 298.15 K, bond dissociation enthalpies in kJ/mol, from a machine-learned potential, ±2 kJ/mol)

CS(=O)(=O)CCCCCCN + methane, C → CCCCCS(C)(=O)=O + ethylamine, CCN: ΔH 9.9 kJ/mol
  broken: C-C in CS(=O)(=O)CCCCCCN 373.1, C-H in methane, C 438.0
  formed: C-C in CCCCCS(C)(=O)=O 375.5, C-H in ethylamine, CCN 425.7